# Computed bonds broken and formed (gas phase, 298.15 K, bond dissociation enthalpies in kJ/mol, ±2 kJ/mol)

CC(Cl)CC(=O)O + hydrogen peroxide (OO) -> O=C(O)CO + CC(O)Cl: ΔH -221 kJ/mol
  broken: C-C in CC(Cl)CC(=O)O 351, O-O in hydrogen peroxide (OO) 210
  formed: C-O in O=C(O)CO 379, C-O in CC(O)Cl 403

2-vinylfuran (C=Cc1ccco1) + water (O) -> vinyl alcohol (C=CO) + furan (c1ccoc1): ΔH 63 kJ/mol
  broken: C-C in 2-vinylfuran (C=Cc1ccco1) 528, O-H in water (O) 496
  formed: C-O in vinyl alcohol (C=CO) 459, C-H in furan (c1ccoc1) 502

CC(=O)NC1CCC(CN)CC1Cl + hydrogen ([H][H]) -> acetaldehyde (CC=O) + NCC1CCC(N)C(Cl)C1: ΔH 52 kJ/mol
  broken: C-N in CC(=O)NC1CCC(CN)CC1Cl 410, H-H in hydrogen ([H][H]) 435
  formed: C-H in acetaldehyde (CC=O) 373, N-H in NCC1CCC(N)C(Cl)C1 420